Conformers of O=[N+]([O-])[C@H]1CCO[C@@H]1[C@H](O)C1(B(O)O)CCCC1 (computed, isolated molecules, atoms numbered as in the SMILES, hydrogens last, from a machine-learned potential, ±0.1 kcal/mol)

conformer: shape, energy above the lowest (kcal/mol)
1: O1-N2-C4-C5 -59°; O7-C8-C9-O10 -70°; C8-C9-O10-H26 57°; C8-C9-C11-B12 -177°; C9-C11-B12-O13 154°; hydrogen bond O14-H···O10 1.88 Å, 0.00
2: O1-N2-C4-C5 -79°; O7-C8-C9-O10 163°; C8-C9-O10-H26 172°; C8-C9-C11-B12 -67°; C9-C11-B12-O13 143°, 0.41
3: O1-N2-C4-C5 -28°; O7-C8-C9-O10 82°; C8-C9-O10-H26 164°; C8-C9-C11-B12 60°; C9-C11-B12-O13 50°; hydrogen bond O13-H···O10 2.03 Å, 0.45
4: O1-N2-C4-C5 -170°; O7-C8-C9-O10 180°; C8-C9-O10-H26 -15°; C8-C9-C11-B12 -67°; C9-C11-B12-O13 -53°; hydrogen bond O10-H···O1 2.17 Å, 1.87
5: O1-N2-C4-C5 -35°; O7-C8-C9-O10 166°; C8-C9-O10-H26 168°; C8-C9-C11-B12 -67°; C9-C11-B12-O13 140°, 2.81